# Calculated isomers of C11H16N4 (isolated molecules, 298.15 K, ±0.2 kcal/mol)

| isomer | ΔH relative to the lowest isomer listed (kcal/mol) |
| --- | --- |
| c1ncc2c(n1)NC[C@H]1CCNC[C@@H]1C2 | 0.0 |
| c1ncc2c(n1)NC[C@H]1CCNC[C@H]1C2 | 2.4 |